## Calculated bond strengths (isolated molecules, 298.15 K, some bonds left out, ±2 kJ/mol)

### CCCCC(CS)C(=O)OC

bond: radicals formed; bond dissociation enthalpy (kJ/mol)
- C-S: [CH2]C(CCCC)C(=O)OC + [SH]; 312
- C-C: CCCC[CH]C(=O)OC + [CH2]S; 318
- C-C: [CH2]CCC + COC(=O)[CH]CS; 339
- S-H: CCCCC(C[S])C(=O)OC + [H]; 363
- C-C: [CH2]C + [CH2]CC(CS)C(=O)OC; 365
- C-O: CCCCC(CS)C([O])=O + [CH3]; 367
- C-C: [CH2]CC + [CH2]C(CS)C(=O)OC; 369
- C-C: [CH3] + [CH2]CCC(CS)C(=O)OC; 371
- C-H: CCCC[C](CS)C(=O)OC + [H]; 374
- C-C: CCCC[CH]CS + CO[C]=O; 378
- C-H: CCCCC([CH]S)C(=O)OC + [H]; 387
- C-H: C[CH]CCC(CS)C(=O)OC + [H]; 407
- C-H: CC[CH]CC(CS)C(=O)OC + [H]; 409
- C-H: CCC[CH]C(CS)C(=O)OC + [H]; 412
- C-H: [CH2]OC(=O)C(CS)CCCC + [H]; 413
- C-O: CCCCC([C]=O)CS + C[O]; 418
- C-H: [CH2]CCCC(CS)C(=O)OC + [H]; 420

### CN(C)C(CBr)CCC(F)(F)F

- C-Br: [CH2]C(CCC(F)(F)F)N(C)C + [Br]; 296
- C-N: C[N]C + FC(F)(F)CC[CH]CBr; 315
- C-N: [CH3] + C[N]C(CBr)CCC(F)(F)F; 326
- C-C: CN(C)[CH]CCC(F)(F)F + [CH2]Br; 338
- C-H: [CH2]N(C)C(CBr)CCC(F)(F)F + [H]; 388
- C-C: [CH2]C(CBr)N(C)C + [CH2]C(F)(F)F; 393
- C-H: CN(C)C([CH]Br)CCC(F)(F)F + [H]; 414
- C-H: CN(C)C([CH]CC(F)(F)F)CBr + [H]; 415
- C-H: CN(C)C(CBr)C[CH]C(F)(F)F + [H]; 427
- C-C: [CH2]CC(CBr)N(C)C + F[C](F)F; 427
- C-F: CN(C)C(CBr)CC[C](F)F + [F]; 536